**Bonds broken and formed (calculated, gas phase, 298.15 K, bond dissociation enthalpies in kJ/mol, ±2 kJ/mol)**

CC(=O)NC(O)C(=O)OCF + hydrogen chloride (Cl) → CC(=O)NC(O)(Cl)C(=O)OCF + hydrogen ([H][H])
Broken: C-H in CC(=O)NC(O)C(=O)OCF 326.4, Cl-H in hydrogen chloride (Cl) 431.1
Formed: C-Cl in CC(=O)NC(O)(Cl)C(=O)OCF 264.1, H-H in hydrogen ([H][H]) 435.4
ΔH = 757.5 - 699.5 = 58.0 kJ/mol